Acidities of COS(=O)(=O)OC[N+](=O)[O-], computed (isolated molecules, 298.15 K, from a machine-learned potential, ±0.5 kcal/mol):

ion formed	atom	deprotonation enthalpy (kcal/mol)
COS(=O)(=O)O[CH-][N+](=O)[O-]	C	339.8